Calculated geometry (isolated molecules, Å, at the energy minimum)

38
C12H20F3NO2
C -1.577 -0.155 2.723
C -0.240 -0.456 0.062
H 0.822 2.901 -1.459
O 2.586 -1.295 -0.795
H -0.576 3.105 2.238
C -1.449 -0.582 -2.153
H 1.691 0.671 -1.702
C 2.451 -3.218 -2.210
H 1.667 -3.878 -2.574
F -2.259 0.441 -1.890
H 1.166 -0.223 2.506
H 0.723 0.847 3.831
H 0.183 -2.259 -2.566
C 0.162 2.071 -1.216
C -0.656 0.895 0.644
F -1.321 -0.652 -3.487
H -2.567 -0.102 2.263
O 0.225 1.910 0.186
F -2.087 -1.699 -1.775
H -0.854 2.345 -1.513
H -2.216 2.445 2.240
H 0.538 0.931 -3.016
H -1.173 -1.152 2.555
H -1.230 2.359 3.702
H -1.703 -0.026 3.798
C -0.656 0.937 2.180
N 0.634 -1.651 -1.906
H 1.425 1.516 2.353
C 1.913 -1.967 -1.556
H 3.069 -3.745 -1.489
H -0.944 -1.236 0.346
H 3.082 -2.925 -3.048
H -1.673 1.143 0.315
H 0.739 -0.715 0.459
C -0.085 -0.453 -1.468
C 0.639 0.817 -1.936
C 0.752 0.757 2.745
C -1.201 2.298 2.614

Structure: CC(=O)N[C@]1(C(F)(F)F)CCO[C@H](C(C)(C)C)C1

16
C6H6N2O2
H 0.015 2.897 -1.607
C -1.547 1.681 -0.780
C -0.230 1.988 -1.079
H 1.801 1.263 -0.879
C -0.954 -0.266 0.242
O -1.380 -1.372 0.899
H 0.281 -2.344 1.282
H 1.987 -2.714 1.314
N -1.907 0.572 -0.129
C 0.753 1.093 -0.682
H -2.340 -1.287 0.948
H -2.355 2.341 -1.067
C 0.413 -0.071 -0.003
C 1.543 -0.980 0.388
N 1.228 -2.118 1.044
O 2.692 -0.682 0.110

Structure: NC(=O)c1cccnc1O

26
C12H11NOS
C -2.487 0.351 -3.268
H 1.867 -1.157 4.042
C -2.573 1.485 -2.462
C 3.927 0.085 2.431
H -3.150 2.336 -2.792
C -1.088 -0.721 -1.628
O 0.745 0.842 2.994
C -3.163 0.317 -4.532
H -0.593 1.433 1.027
N -3.710 0.289 -5.553
H 4.877 0.118 1.903
C -1.740 -0.754 -2.847
H 1.138 -2.307 2.888
H -1.981 2.384 -0.613
C -1.166 0.410 -0.804
H 0.391 -1.434 0.631
C -0.496 0.494 0.492
H 3.299 0.906 2.094
C 1.653 -1.352 2.994
C -1.915 1.507 -1.242
C 0.228 -0.466 1.085
H 4.104 0.173 3.500
C 0.839 -0.223 2.414
H -1.677 -1.627 -3.480
S 3.184 -1.510 2.044
H -0.512 -1.580 -1.317

Structure: CSCC(=O)/C=C/c1ccc(C#N)cc1

26
C12H11NOS
H -4.622 0.564 2.809
H 0.582 1.214 0.259
C 2.692 1.280 -0.091
S -4.322 -0.571 0.774
H -3.014 0.926 2.154
C 0.100 -1.496 -0.266
C 1.339 -0.714 -0.305
H -4.452 1.727 1.480
C 1.458 0.653 -0.020
C -1.918 0.109 -0.267
H 2.778 2.334 0.132
H 4.618 -1.367 -0.990
H -1.888 -2.040 -0.261
C -4.065 0.805 1.908
N 6.136 1.737 -0.581
C -1.215 -1.191 -0.240
C 5.106 1.212 -0.519
H 0.295 -2.562 -0.310
C 3.734 -0.807 -0.722
O -1.434 1.184 0.039
C 3.832 0.557 -0.446
H 2.426 -2.486 -0.854
C 2.500 -1.427 -0.644
H -3.731 1.017 -0.946
H -3.554 -0.688 -1.446
C -3.380 0.031 -0.647

Structure: CSCC(=O)/C=C\c1ccc(C#N)cc1

42
C17H19N3O3
O 0.720 1.032 -1.552
O -0.736 0.987 1.671
H 0.605 4.791 -0.200
C 0.930 -4.198 -0.747
N -1.944 1.877 -0.156
C -1.838 2.661 -1.404
H 1.077 0.430 2.529
H -2.458 1.020 -0.321
H -1.273 2.143 -2.183
C 0.418 -3.046 -0.097
C 0.141 -5.587 1.074
H -0.367 -0.758 0.762
C 1.207 2.409 1.567
H -0.864 -4.543 2.678
C 1.711 -2.981 -2.506
C 0.161 0.651 -0.540
C 0.595 -1.789 -0.755
C -0.231 -3.203 1.153
H 1.176 -6.320 -0.659
H 1.639 3.179 2.202
C -0.637 1.599 0.396
H -2.432 4.150 0.351
H 2.000 1.976 0.957
C 0.061 2.912 0.706
H -2.850 2.840 -1.762
H -0.635 -2.351 1.685
N 1.575 -4.161 -1.948
H 0.894 3.378 -1.236
H 0.168 1.703 3.367
C -1.175 4.001 -1.107
N 0.090 -0.652 -0.130
C -0.366 -4.443 1.724
C 0.479 1.331 2.393
C 0.775 -5.465 -0.134
H -1.095 4.562 -2.038
H 2.225 -2.960 -3.460
H 1.403 -0.838 -2.488
H 0.028 -6.559 1.533
H -0.643 3.405 1.383
C 0.223 3.814 -0.499
O -2.005 4.771 -0.248
C 1.247 -1.765 -1.965

Structure: O=C(Nc1ccnc2ccccc12)[C@]12NC[C@@H](O)C[C@@H]1CCO2